Relaxed molecules, computed positions (Å). Atoms in the order of the SMILES, hydrogens last

CC(C)(C)[C@@H]1C=C1[C@H]1CO1:

Double bond: C6=C7

atom x y z
C1 1.544 0.273 0.948
C2 0.759 -0.813 0.226
C3 1.710 -1.906 -0.256
C4 -0.273 -1.413 1.181
C5 0.018 -0.252 -0.981
C6 0.540 0.898 -1.804
C7 -0.473 1.163 -1.036
C8 -1.471 2.086 -0.519
C9 -2.766 1.574 -0.058
O10 -1.767 1.955 0.882
H11 2.283 0.732 0.290
H12 2.071 -0.156 1.802
H13 0.882 1.058 1.315
H14 2.229 -2.371 0.584
H15 1.164 -2.688 -0.789
H16 2.459 -1.496 -0.935
H17 -0.945 -0.638 1.552
H18 -0.869 -2.176 0.679
H19 0.217 -1.881 2.038
H20 -0.569 -1.015 -1.499
H21 1.251 1.224 -2.540
H22 -1.412 3.112 -0.862
H23 -3.632 2.222 -0.100
H24 -2.950 0.508 -0.118

Cl[SiH2]Cc1ccc(Cl)cc1:

Aromatic bonds: C4:C5, C4:C10, C5:C6, C6:C7, C7:C9, C9:C10

atom x y z
Cl1 -0.218 -2.951 3.490
Si2 -0.035 -1.250 2.357
C3 -0.220 -1.668 0.547
C4 -0.081 -0.410 -0.264
C5 1.171 0.019 -0.710
C6 1.313 1.201 -1.426
C7 0.189 1.969 -1.695
Cl8 0.356 3.441 -2.591
C9 -1.066 1.573 -1.256
C10 -1.191 0.388 -0.542
H11 1.295 -0.676 2.609
H12 -1.086 -0.309 2.773
H13 -1.194 -2.132 0.387
H14 0.542 -2.399 0.274
H15 2.047 -0.581 -0.502
H16 2.282 1.524 -1.777
H17 -1.930 2.183 -1.473
H18 -2.170 0.079 -0.200

CSBCCCO:

atom x y z
C1 0.326 -2.588 1.827
S2 1.276 -1.454 0.782
B3 0.069 -0.898 -0.407
C4 0.518 0.180 -1.472
C5 0.626 1.581 -0.855
C6 -0.705 2.007 -0.283
O7 -1.078 1.016 0.677
H8 1.027 -3.213 2.375
H9 -0.313 -3.212 1.211
H10 -0.276 -2.024 2.533
H11 -0.975 -1.472 -0.445
H12 1.490 -0.098 -1.889
H13 -0.185 0.214 -2.307
H14 0.946 2.315 -1.597
H15 1.368 1.578 -0.054
H16 -1.453 2.060 -1.079
H17 -0.637 2.985 0.198
H18 -2.030 1.024 0.783

C[S@@](=O)C[C@](O)(C#N)S(C)(=O)=O:

Double bonds: S2=O3, S9=O11, S9=O12
Triple bond: C7#N8

atom x y z
C1 2.910 -1.583 -1.151
S2 1.658 -1.661 0.125
O3 2.215 -0.953 1.317
C4 0.534 -0.463 -0.639
C5 -0.450 0.044 0.415
O6 0.153 0.776 1.430
C7 -1.285 -1.052 0.950
N8 -1.937 -1.898 1.393
S9 -1.560 1.209 -0.481
C10 -2.538 1.877 0.819
O11 -2.370 0.409 -1.347
O12 -0.718 2.233 -1.018
H13 3.712 -2.250 -0.845
H14 3.272 -0.559 -1.223
H15 2.480 -1.922 -2.092
H16 0.008 -0.948 -1.461
H17 1.111 0.391 -0.995
H18 0.989 0.319 1.654
H19 -3.200 2.596 0.344
H20 -3.109 1.073 1.277
H21 -1.877 2.362 1.530